Calculated reaction energies (gas phase, 298.15 K, ±0.02 to 0.05 eV)

reaction: type | heat of reaction (eV) | Gibbs energy of reaction (eV)
- CP(C)C1(O)CC(S)SC1NC(=O)c1nnc(Br)o1 + water, O -> CP(C)C1(O)CC(S)SC1N + O=C(O)c1nnc(Br)o1: hydrolysis of the C(=O)-N bond | 0.412 | 0.287
- CP(C)C1(O)CC(S)SC1NC(=O)c1nnc(Br)o1 + chlorine, ClCl -> CP(C)C1(O)CC(S)SC1(Cl)NC(=O)c1nnc(Br)o1 + hydrogen chloride, Cl: chlorination of a saturated carbon | -1.033 | -0.984
- CP(C)C1(O)CC(S)SC1NC(=O)c1nnc(Br)o1 + chlorine, ClCl -> CP(CCl)C1(O)CC(S)SC1NC(=O)c1nnc(Br)o1 + hydrogen chloride, Cl: chlorination of a saturated carbon | -1.111 | -1.069
- CP(C)C1(O)CC(S)SC1NC(=O)c1nnc(Br)o1 -> CP(C)C1=C(NC(=O)c2nnc(Br)o2)SC(S)C1 + water, O: loss of water | 0.274 | -0.252
- CC(CC(F)F)OC(=O)CCCO -> CC(CC(F)F)OC(=O)CCC=O + hydrogen, [H][H]: loss of hydrogen from the alcohol | 0.725 | 0.295
- CC(CC(F)F)OC(=O)CCCO + chlorine, ClCl -> CC(OC(=O)CCCO)C(Cl)C(F)F + hydrogen chloride, Cl: chlorination of a saturated carbon | -1.081 | -1.088
- CC(CC(F)F)OC(=O)CCCO -> C=CCC(=O)OC(C)CC(F)F + water, O: loss of water | 0.427 | -0.111
- CC(CC(F)F)OC(=O)CCCO + methane, C -> CC(=O)OC(C)CC(F)F + 1-propanol, CCCO: exchange of groups with methane | 0.142 | -0.036
- C#CC=C(C)C(C)=O + chlorine, ClCl -> C#CC=C(C)C(=O)CCl + hydrogen chloride, Cl: chlorination of a saturated carbon | -1.036 | -1.012
- C#CC=C(C)C(C)=O + bromine, BrBr -> C#CC(Br)C(C)(Br)C(C)=O: addition of bromine to the C=C bond | -0.807 | -0.282
- C#CC=C(C)C(C)=O + hydrogen chloride, Cl -> C#CCC(C)(Cl)C(C)=O: addition of hydrogen chloride to the C=C bond | -0.394 | 0.097
- C#CC=C(C)C(C)=O + hydrogen cyanide, C#N -> C#CC=C(C)C(C)(O)C#N: addition of hydrogen cyanide to the carbonyl group | -0.327 | 0.168
- O=C1NC(O)C1OC(F)(F)F + chlorine, ClCl -> O=C1NC(O)(Cl)C1OC(F)(F)F + hydrogen chloride, Cl: chlorination of a saturated carbon | -1.289 | -1.255
- O=C1NC(O)C1OC(F)(F)F -> O=C1NC(=O)C1OC(F)(F)F + hydrogen, [H][H]: loss of hydrogen from the alcohol | 0.535 | 0.161
- O=C1NC(O)C1OC(F)(F)F -> O=C1NC=C1OC(F)(F)F + water, O: loss of water | 1.423 | 0.931
- O=C1NC(O)C1OC(F)(F)F + chlorine, ClCl -> O=C1NC(O)C1(Cl)OC(F)(F)F + hydrogen chloride, Cl: chlorination of a saturated carbon | -1.135 | -1.094
- CC(CC1CC1)C[N+](=O)[O-] + chlorine, ClCl -> CC(CC1CC1)C(Cl)[N+](=O)[O-] + hydrogen chloride, Cl: chlorination of a saturated carbon | -1.124 | -1.076
- CC(CC1CC1)C[N+](=O)[O-] + methane, C -> CC(C)CC1CC1 + nitromethane, C[N+](=O)[O-]: exchange of groups with methane | 0.240 | 0.120
- CC(CC1CC1)C[N+](=O)[O-] + 3 hydrogen, [H][H] -> CC(CN)CC1CC1 + 2 water, O: reduction of the nitro group with hydrogen | -4.398 | -4.257
- CC(CC1CC1)C[N+](=O)[O-] + hydrogen, [H][H] -> CC(C)CC(C)C[N+](=O)[O-]: opening of the three-membered ring with hydrogen | -1.607 | -1.253
- Cc1nncc(CO)n1 + chlorine, ClCl -> Cc1nnc(Cl)c(CO)n1 + hydrogen chloride, Cl: chlorination of the aromatic ring | -1.263 | -1.231
- Cc1nncc(CO)n1 + chlorine, ClCl -> Cc1nncc(C(O)Cl)n1 + hydrogen chloride, Cl: chlorination of a saturated carbon | -1.376 | -1.341
- Cc1nncc(CO)n1 + chlorine, ClCl -> OCc1cnnc(CCl)n1 + hydrogen chloride, Cl: chlorination of a saturated carbon | -1.049 | -1.018
- Cc1nncc(CO)n1 + methane, C -> methanol, CO + Cc1cnnc(C)n1: exchange of groups with methane | 0.226 | 0.106
- COC(=O)c1ncc(S(C)(=O)=O)cn1 + methane, C -> methyl formate, COC=O + Cc1ncc(S(C)(=O)=O)cn1: exchange of groups with methane | -0.062 | -0.188
- COC(=O)c1ncc(S(C)(=O)=O)cn1 + nitric acid, O[N+](=O)[O-] -> COC(=O)c1ncc(S(C)(=O)=O)c([N+](=O)[O-])n1 + water, O: nitration of the aromatic ring with nitric acid | -0.935 | -0.859
- COC(=O)c1ncc(S(C)(=O)=O)cn1 + chlorine, ClCl -> CS(=O)(=O)c1cnc(C(=O)OCCl)nc1 + hydrogen chloride, Cl: chlorination of a saturated carbon | -1.197 | -1.158
- COC(=O)c1ncc(S(C)(=O)=O)cn1 + chlorine, ClCl -> COC(=O)c1ncc(S(=O)(=O)CCl)cn1 + hydrogen chloride, Cl: chlorination of a saturated carbon | -0.987 | -0.953
- COC(=O)CC(C)CC(=O)OC + methane, C -> ethane, CC + COC(=O)CCCC(=O)OC: exchange of groups with methane | 0.174 | 0.152
- COC(=O)CC(C)CC(=O)OC + chlorine, ClCl -> COC(=O)CC(CCl)CC(=O)OC + hydrogen chloride, Cl: chlorination of a saturated carbon | -1.272 | -1.240
- COC(=O)CC(C)CC(=O)OC + chlorine, ClCl -> COC(=O)CC(C)C(Cl)C(=O)OC + hydrogen chloride, Cl: chlorination of a saturated carbon | -1.123 | -1.077
- COC(=O)CC(C)CC(=O)OC + water, O -> methanol, CO + COC(=O)CC(C)CC(=O)O: hydrolysis of the C(=O)-O bond | 0.209 | 0.151
- CCCNCCl + chlorine, ClCl -> CC(Cl)CNCCl + hydrogen chloride, Cl: chlorination of a saturated carbon | -1.395 | -1.348
- CCCNCCl + methane, C -> propane, CCC + CNCCl: exchange of groups with methane | 0.191 | 0.135
- CCCNCCl + water, O -> CCCNCO + hydrogen chloride, Cl: exchange of chlorine for hydroxyl | 0.274 | 0.299
- CCCNCCl + chlorine, ClCl -> CCC(Cl)NCCl + hydrogen chloride, Cl: chlorination of a saturated carbon | -1.370 | -1.331
- COC(=O)CC(Cl)C=O + hydrogen peroxide, OO -> COC(=O)CC(Cl)C(=O)O + water, O: oxidation of the C(=O)-H group with hydrogen peroxide | -3.704 | -3.646
- COC(=O)CC(Cl)C=O + water, O -> methanol, CO + O=CC(Cl)CC(=O)O: hydrolysis of the C(=O)-O bond | 0.228 | 0.174
- COC(=O)CC(Cl)C=O + chlorine, ClCl -> O=CC(Cl)CC(=O)OCCl + hydrogen chloride, Cl: chlorination of a saturated carbon | -1.212 | -1.176
- COC(=O)CC(Cl)C=O + water, O -> COC(=O)CC(Cl)C(O)O: hydration of the carbonyl group | -0.402 | 0.108
- C#COC1CSCC1P(C)CC(C)(C)C + chlorine, ClCl -> C#COC1CSCC1(Cl)P(C)CC(C)(C)C + hydrogen chloride, Cl: chlorination of a saturated carbon | -1.258 | -1.219
- C#COC1CSCC1P(C)CC(C)(C)C + hydrogen peroxide, OO -> C#COC1CS(=O)CC1P(C)CC(C)(C)C + water, O: oxidation of the sulfur atom with hydrogen peroxide | -2.239 | -2.176
- C#COC1CSCC1P(C)CC(C)(C)C + hydrogen, [H][H] -> C=COC1CSCC1P(C)CC(C)(C)C: hydrogenation of the C#C bond to C=C | -2.202 | -1.804
- C#COC1CSCC1P(C)CC(C)(C)C + methane, C -> C#COC1CSCC1P(C)CC(C)C + ethane, CC: exchange of groups with methane | 0.231 | 0.149